Reaction thermochemistry, calculated (isolated molecules, 298.15 K, ±3 kJ/mol):

{"reaction": "Cc1cccc(C)c1C=O + O[N+](=O)[O-] (nitric acid) → Cc1cc([N+](=O)[O-])cc(C)c1C=O + O (water)", "type": "nitration of the aromatic ring with nitric acid", "delta_h_kj_per_mol": -123.4}